# Proton affinities, calculated (gas phase, 298.15 K, ±2 kJ/mol)

## O=[N+]([O-])c1c(S)cccc1-c1ccccc1

| ion formed | atom | proton affinity (kJ/mol) |
| --- | --- | --- |
| O=[N+]([O-])c1c([SH2+])cccc1-c1ccccc1 | S | 781 |

## O=[N+]([O-])c1cccc(Br)c1CO

| ion formed | atom | proton affinity (kJ/mol) |
| --- | --- | --- |
| O=[N+]([O-])c1cccc(Br)c1C[OH2+] | O | 822 |

## OCc1cccc(CO)c1C(F)(F)F

| ion formed | atom | proton affinity (kJ/mol) |
| --- | --- | --- |
| OCc1cccc(C[OH2+])c1C(F)(F)F | O | 811 |

## Oc1c(S)cccc1S

| ion formed | atom | proton affinity (kJ/mol) |
| --- | --- | --- |
| Oc1c(S)cccc1[SH2+] | S | 804 |
| [OH2+]c1c(S)cccc1S | O | 766 |

## Oc1cccc(C(F)(F)F)c1O

| ion formed | atom | proton affinity (kJ/mol) |
| --- | --- | --- |
| Oc1cccc(C(F)(F)F)c1[OH2+] | O | 742 |
| Oc1c([OH2+])cccc1C(F)(F)F | O | 736 |

## Sc1c(Cl)cccc1Cc1ccccc1

| ion formed | atom | proton affinity (kJ/mol) |
| --- | --- | --- |
| [SH2+]c1c(Cl)cccc1Cc1ccccc1 | S | 815 |

## Brc1cnco1

| ion formed | atom | proton affinity (kJ/mol) |
| --- | --- | --- |
| Brc1c[nH+]co1 | N | 863 |

## C#Cc1cnco1

| ion formed | atom | proton affinity (kJ/mol) |
| --- | --- | --- |
| C#Cc1c[nH+]co1 | N | 872 |

## C=CCc1cnco1

| ion formed | atom | proton affinity (kJ/mol) |
| --- | --- | --- |
| C=CCc1c[nH+]co1 | N | 903 |

## C=Cc1cnco1

| ion formed | atom | proton affinity (kJ/mol) |
| --- | --- | --- |
| C=Cc1c[nH+]co1 | N | 891 |

## CC(=O)Nc1cnco1

| ion formed | atom | proton affinity (kJ/mol) |
| --- | --- | --- |
| CC(=[OH+])Nc1cnco1 | O | 854 |